**Computed conformers (gas phase, atoms numbered as in the SMILES, hydrogens last, machine-learned potential, ±0.4 kJ/mol)**

Cc1ccc(N(F)C(=O)O)cc1:

conformer: shape, ΔE (kJ/mol)
- 1: C4-C5-N6-F7 -129°; C5-N6-C8-O9 140°; N6-C8-O10-H18 -175°, 0.00
- 2: C4-C5-N6-F7 -158°; C5-N6-C8-O9 -39°; N6-C8-O10-H18 -6°, 0.68
- 3: C4-C5-N6-F7 1°; C5-N6-C8-O9 1°; N6-C8-O10-H18 -180°, 1.05

O/N=C/c1ccc2cnccc2n1:

- 1: H14-O1-N2-C3 -180°; N2-C3-C4-C5 0°, 0.00
- 2: H14-O1-N2-C3 179°; N2-C3-C4-C5 179°, 18.42

C=CCC(=O)OOC:

- 1: C1-C2-C3-C4 -129°; C2-C3-C4-O5 -37°; C3-C4-O6-O7 173°; C4-O6-O7-C8 90°, 0.00
- 2: C1-C2-C3-C4 -126°; C2-C3-C4-O5 -47°; C3-C4-O6-O7 175°; C4-O6-O7-C8 90°, 0.01
- 3: C1-C2-C3-C4 129°; C2-C3-C4-O5 39°; C3-C4-O6-O7 179°; C4-O6-O7-C8 90°, 1.03
- 4: C1-C2-C3-C4 113°; C2-C3-C4-O5 -106°; C3-C4-O6-O7 179°; C4-O6-O7-C8 90°, 2.32

Cc1ccc(N[C@H](C(=O)O)[N+](=O)[O-])cc1:

- 1: C4-C5-N6-C7 -169°; C5-N6-C7-C8 177°; N6-C7-C8-O9 -12°; C7-C8-O10-H23 177°; N6-C7-N11-O12 -137°, 0.00
- 2: C4-C5-N6-C7 12°; C5-N6-C7-C8 -171°; N6-C7-C8-O9 127°; C7-C8-O10-H23 180°; N6-C7-N11-O12 18°, 7.22
- 3: C4-C5-N6-C7 66°; C5-N6-C7-C8 -165°; N6-C7-C8-O9 -152°; C7-C8-O10-H23 -7°; N6-C7-N11-O12 -143°, 12.33
- 4: C4-C5-N6-C7 -18°; C5-N6-C7-C8 -64°; N6-C7-C8-O9 -39°; C7-C8-O10-H23 179°; N6-C7-N11-O12 25°, 20.73